Electron affinities of radicals (computed, isolated molecules, 298.15 K, machine-learned potential, ±0.5 kcal/mol):

radical: anion, electron affinity (kcal/mol)
- COP(=O)(CC[NH])OC: COP(=O)(CC[NH-])OC, 27.9
- COP(=O)(OC)OCCC([NH])=O: COP(=O)(OC)OCCC([NH-])=O, 76.9
- COP(=O)(OC)OCC[N]C(C)=O: COP(=O)(OC)OCC[N-]C(C)=O, 71.9
- [CH2]C(=O)NCCOP(=O)(OC)OC: [CH2-]C(=O)NCCOP(=O)(OC)OC, 42.2
- COc1ccc(CC[O])cc1: COc1ccc(CC[O-])cc1, 47.1
- CP(C)CCCC[O]: CP(C)CCCC[O-], 47.0
- CP(C)CCC[NH]: CP(C)CCC[NH-], 20.2
- CP(C)C[CH]S(C)=O: CP(C)C[CH-]S(C)=O, 39.5
- [CH2]S(=O)CCP(C)C: [CH2-]S(=O)CCP(C)C, 42.4